Deprotonation enthalpies, computed (isolated molecules, 298.15 K, machine-learned potential, ±2 kJ/mol):

**CC(CC#N)C1CC1**

| ion formed | atom | deprotonation enthalpy (kJ/mol) |
| --- | --- | --- |
| CC([CH-]C#N)C1CC1 | C | 1563 |

**CC(CC(=O)O)N(C)C**

| ion formed | atom | deprotonation enthalpy (kJ/mol) |
| --- | --- | --- |
| CC(CC(=O)[O-])N(C)C | O | 1447 |
| CC([CH-]C(=O)O)N(C)C | C | 1533 |

**CC(CC(C)(C)C)OO**

| ion formed | atom | deprotonation enthalpy (kJ/mol) |
| --- | --- | --- |
| CC(CC(C)(C)C)O[O-] | O | 1534 |

**CC(CC(N)=O)C(N)=O**

| ion formed | atom | deprotonation enthalpy (kJ/mol) |
| --- | --- | --- |
| CC(CC([NH-])=O)C(N)=O | N | 1453 |
| CC(CC(N)=O)C([NH-])=O | N | 1454 |
| CC([CH-]C(N)=O)C(N)=O | C | 1505 |
| C[C-](CC(N)=O)C(N)=O | C | 1513 |

**CC(CC(N)=O)C1CC1**

| ion formed | atom | deprotonation enthalpy (kJ/mol) |
| --- | --- | --- |
| CC(CC([NH-])=O)C1CC1 | N | 1507 |
| CC([CH-]C(N)=O)C1CC1 | C | 1558 |

**CC(CC(N)=O)[N+](=O)[O-]**

| ion formed | atom | deprotonation enthalpy (kJ/mol) |
| --- | --- | --- |
| C[C-](CC(N)=O)[N+](=O)[O-] | C | 1426 |
| CC(CC([NH-])=O)[N+](=O)[O-] | N | 1459 |
| CC([CH-]C(N)=O)[N+](=O)[O-] | C | 1497 |

**CC(CC1CC1)[N+](=O)[O-]**

| ion formed | atom | deprotonation enthalpy (kJ/mol) |
| --- | --- | --- |
| C[C-](CC1CC1)[N+](=O)[O-] | C | 1490 |

**CC(CC=O)OO**

| ion formed | atom | deprotonation enthalpy (kJ/mol) |
| --- | --- | --- |
| CC([CH-]C=O)OO | C | 1451 |

**CC(CC=O)P(=O)(O)O**

| ion formed | atom | deprotonation enthalpy (kJ/mol) |
| --- | --- | --- |
| CC(CC=O)P(=O)([O-])O | O | 1371 |